## Calculated reaction enthalpies from bond strengths (gas phase, 298.15 K, bond dissociation enthalpies in kcal/mol, machine-learned potential, ±0.5 kcal/mol)

CC(C)(C)C=CCCl + O -> CC(C)(C)C=CC(O)Cl + [H][H]; broken C-H in CC(C)(C)C=CCCl 84.5, O-H in O 118.6; formed C-O in CC(C)(C)C=CC(O)Cl 82.3, H-H in [H][H] 104.1; ΔH 203.1 - 186.4 = 16.7 kcal/mol